**Conformers (calculated, gas phase, atoms numbered as in the SMILES, hydrogens last, ±0.4 kJ/mol)**

**O=N[C@H](S)CCc1ccccc1**

conformer: shape | relative energy (kJ/mol)
1: O1-N2-C3-S4 20°; N2-C3-S4-H14 -57°; N2-C3-C5-C6 -168°; C3-C5-C6-C7 59°; C5-C6-C7-C8 -104° | 0.00
2: O1-N2-C3-S4 -108°; N2-C3-S4-H14 70°; N2-C3-C5-C6 -178°; C3-C5-C6-C7 57°; C5-C6-C7-C8 71° | 0.27
3: O1-N2-C3-S4 -13°; N2-C3-S4-H14 42°; N2-C3-C5-C6 -168°; C3-C5-C6-C7 58°; C5-C6-C7-C8 71° | 0.30
4: O1-N2-C3-S4 -107°; N2-C3-S4-H14 69°; N2-C3-C5-C6 -66°; C3-C5-C6-C7 -179°; C5-C6-C7-C8 -89° | 1.70
5: O1-N2-C3-S4 -110°; N2-C3-S4-H14 -71°; N2-C3-C5-C6 -65°; C3-C5-C6-C7 -179°; C5-C6-C7-C8 -90° | 2.25

**O=N[C@H](S)CS**

1: O1-N2-C3-S4 -102°; N2-C3-S4-H8 -65°; N2-C3-C5-S6 -67°; C3-C5-S6-H11 69° | 0.00
2: O1-N2-C3-S4 -101°; N2-C3-S4-H8 70°; N2-C3-C5-S6 -65°; C3-C5-S6-H11 69° | 0.44
3: O1-N2-C3-S4 14°; N2-C3-S4-H8 -68°; N2-C3-C5-S6 70°; C3-C5-S6-H11 -73° | 1.30
4: O1-N2-C3-S4 -111°; N2-C3-S4-H8 -60°; N2-C3-C5-S6 -174°; C3-C5-S6-H11 -60° | 2.10
5: O1-N2-C3-S4 0°; N2-C3-S4-H8 173°; N2-C3-C5-S6 62°; C3-C5-S6-H11 59° | 7.60

**O=N[C@H](S)C[SiH3]**

1: O1-N2-C3-S4 -110°; N2-C3-S4-H8 69°; N2-C3-C5-Si6 -180° | 0.00
2: O1-N2-C3-S4 111°; N2-C3-S4-H8 -73°; N2-C3-C5-Si6 179° | 1.03
3: O1-N2-C3-S4 -106°; N2-C3-S4-H8 68°; N2-C3-C5-Si6 -68° | 2.35
4: O1-N2-C3-S4 -111°; N2-C3-S4-H8 -69°; N2-C3-C5-Si6 -69° | 4.08
5: O1-N2-C3-S4 -108°; N2-C3-S4-H8 70°; N2-C3-C5-Si6 57° | 4.92